# Bonds broken and formed, calculated (gas phase, 298.15 K, bond dissociation enthalpies in kJ/mol, ±2 kJ/mol)

CC(=O)OCC=NCCc1ccccc1 + chloromethane (CCl) -> methane (C) + CC(=O)OCC=NCCc1ccc(Cl)cc1; broken H-C in CC(=O)OCC=NCCc1ccccc1 471.2, C-Cl in chloromethane (CCl) 349.7; formed H-C in methane (C) 438.0, C-Cl in CC(=O)OCC=NCCc1ccc(Cl)cc1 408.2; ΔH 820.9 - 846.2 = -25.3 kJ/mol

CC(=O)OCC=NCOC(C)=O + water (O) -> CC(=O)OCN=CCO + acetic acid (CC(=O)O); broken C-O in CC(=O)OCC=NCOC(C)=O 323.8, O-H in water (O) 496.4; formed C-O in CC(=O)OCN=CCO 357.7, O-H in acetic acid (CC(=O)O) 457.3; ΔH 820.2 - 815.0 = 5.2 kJ/mol

CC(=O)OCC=NCS(C)(=O)=O + chloromethane (CCl) -> CC=NCS(C)(=O)=O + CC(=O)OCCl; broken C-C in CC(=O)OCC=NCS(C)(=O)=O 381.6, C-Cl in chloromethane (CCl) 349.7; formed C-C in CC=NCS(C)(=O)=O 394.4, C-Cl in CC(=O)OCCl 338.4; ΔH 731.3 - 732.8 = -1.5 kJ/mol

CC(=O)OCC=NC[N+](=O)[O-] + hydrogen sulfide (S) -> O=[N+]([O-])CN=CCS + acetic acid (CC(=O)O); broken C-O in CC(=O)OCC=NC[N+](=O)[O-] 318.9, S-H in hydrogen sulfide (S) 380.5; formed C-S in O=[N+]([O-])CN=CCS 269.1, O-H in acetic acid (CC(=O)O) 457.3; ΔH 699.4 - 726.4 = -27.0 kJ/mol

CC(=O)OCN=CCC(C)C + hydrogen sulfide (S) -> CC(=O)OCN=CCS + propane (CCC); broken C-C in CC(=O)OCN=CCC(C)C 327.0, S-H in hydrogen sulfide (S) 380.5; formed C-S in CC(=O)OCN=CCS 268.9, C-H in propane (CCC) 411.8; ΔH 707.5 - 680.7 = 26.8 kJ/mol

CC(=O)OCN=CCS + hydrogen peroxide (OO) -> CC(=O)OCN=CO + OCS; broken C-C in CC(=O)OCN=CCS 358.3, O-O in hydrogen peroxide (OO) 209.5; formed C-O in CC(=O)OCN=CO 457.1, C-O in OCS 372.7; ΔH 567.8 - 829.8 = -262.0 kJ/mol